## Tautomeric equilibria (computed, isolated molecules, 298.15 K, ±0.6 kcal/mol)

{"tautomer_a": "C=C(O)C=C(O)OC(=O)C=[N+]([O-])O", "tautomer_b": "CC(=O)CC(=O)OC(=O)C[N+](=O)[O-]", "delta_h_a_to_b_kcal_per_mol": -34.7, "delta_g_a_to_b_kcal_per_mol": -35.5}
{"tautomer_a": "C=C(O)C=C(O)OC(O)=C=[N+]([O-])O", "tautomer_b": "CC(=O)CC(=O)OC(=O)C[N+](=O)[O-]", "delta_h_a_to_b_kcal_per_mol": -82.9, "delta_g_a_to_b_kcal_per_mol": -83.5}
{"tautomer_a": "CC(O)=CC(=O)OC(O)=C=[N+]([O-])O", "tautomer_b": "CC(=O)CC(=O)OC(=O)C[N+](=O)[O-]", "delta_h_a_to_b_kcal_per_mol": -51.2, "delta_g_a_to_b_kcal_per_mol": -52.5}
{"tautomer_a": "CC(=O)CC(=O)OC(O)=C[N+](=O)[O-]", "tautomer_b": "CC(=O)CC(=O)OC(=O)C[N+](=O)[O-]", "delta_h_a_to_b_kcal_per_mol": -9.3, "delta_g_a_to_b_kcal_per_mol": -9.9}